Electron affinities of radicals (computed, isolated molecules, 298.15 K, ±2 kJ/mol):

{"radical": "[CH2]C(=O)CC=C[N+](=O)[O-]", "anion": "[CH2-]C(=O)CC=C[N+](=O)[O-]", "electron_affinity_kj_per_mol": 241}
{"radical": "CC(=O)[CH]C=C[N+](=O)[O-]", "anion": "CC(=O)[CH-]C=C[N+](=O)[O-]", "electron_affinity_kj_per_mol": 288}